**Bonds broken and formed, computed (isolated molecules, 298.15 K, bond dissociation enthalpies in kJ/mol, ±2 kJ/mol)**

C=CC(=O)CS(C)(=O)=O + ClCl (chlorine) -> Cl (hydrogen chloride) + C=CC(=O)C(Cl)S(C)(=O)=O; broken H-C in C=CC(=O)CS(C)(=O)=O 416, Cl-Cl in ClCl (chlorine) 242; formed H-Cl in Cl (hydrogen chloride) 431, C-Cl in C=CC(=O)C(Cl)S(C)(=O)=O 320; ΔH 658 - 751 = -93 kJ/mol